**Computed reaction enthalpies from bond strengths (isolated molecules, 298.15 K, bond dissociation enthalpies in kcal/mol, ±0.6 kcal/mol)**

CC(C)(C)c1c[nH]cn1 + ClCl -> CC(C)(Cl)c1c[nH]cn1 + CCl; broken C-C in CC(C)(C)c1c[nH]cn1 77.6, Cl-Cl in ClCl 57.8; formed C-Cl in CC(C)(Cl)c1c[nH]cn1 74.8, C-Cl in CCl 83.6; ΔH 135.4 - 158.4 = -23.0 kcal/mol

CC(C)(C)c1nc(C#N)c[nH]1 + ClCl -> CC(C)(C)c1nc(C#N)c(Cl)[nH]1 + Cl; broken C-H in CC(C)(C)c1nc(C#N)c[nH]1 121.2, Cl-Cl in ClCl 57.8; formed C-Cl in CC(C)(C)c1nc(C#N)c(Cl)[nH]1 101.1, H-Cl in Cl 103.0; ΔH 179.0 - 204.1 = -25.1 kcal/mol

CC(C)(C)c1nc(C(F)(F)F)c[nH]1 + O -> OC(F)(F)F + CC(C)(C)c1ncc[nH]1; broken C-C in CC(C)(C)c1nc(C(F)(F)F)c[nH]1 116.2, O-H in O 118.6; formed C-O in OC(F)(F)F 114.6, C-H in CC(C)(C)c1ncc[nH]1 117.4; ΔH 234.8 - 232.0 = 2.8 kcal/mol